**Conformers, calculated (gas phase, atoms numbered as in the SMILES, hydrogens last, ±0.4 kJ/mol)**

**C=C(C)[C@@H]1CC[C@@H](C(N)=O)CC1**

conformer: shape, energy above the lowest (kJ/mol)
1: C1-C2-C4-C5 -112°; C6-C7-C8-N9 -116°; C7-C8-N9-H24 178°; C2 on C4 equatorial; C8 on C7 equatorial, 0.0
2: C1-C2-C4-C5 14°; C6-C7-C8-N9 -117°; C7-C8-N9-H24 3°; C2 on C4 equatorial; C8 on C7 equatorial, 0.2
3: C1-C2-C4-C5 -118°; C6-C7-C8-N9 61°; C7-C8-N9-H24 2°; C2 on C4 equatorial; C8 on C7 equatorial, 5.4
4: C1-C2-C4-C5 9°; C6-C7-C8-N9 -168°; C7-C8-N9-H24 176°, 24.8
5: C1-C2-C4-C5 -126°; C6-C7-C8-N9 -170°; C7-C8-N9-H24 -171°, 25.5

**C=C(C)[C@@H]1CC[C@@H]([C@H]2CO2)CC1**

1: C1-C2-C4-C5 -120°; C6-C7-C8-C9 -144°; C2 on C4 equatorial; C8 on C7 equatorial, 0.0
2: C1-C2-C4-C5 15°; C6-C7-C8-C9 -144°; C2 on C4 equatorial; C8 on C7 equatorial, 0.8
3: C1-C2-C4-C5 -118°; C6-C7-C8-C9 -17°; C2 on C4 equatorial; C8 on C7 equatorial, 3.3
4: C1-C2-C4-C5 -120°; C6-C7-C8-C9 100°; C2 on C4 equatorial; C8 on C7 equatorial, 3.7
5: C1-C2-C4-C5 -10°; C6-C7-C8-C9 -143°; C2 on C4 axial; C8 on C7 axial, 14.0

**C=C(C)[C@@H]1CC[C@H](C=O)CC1**

1: C1-C2-C4-C5 -117°; C6-C7-C8-O9 -132°; C2 on C4 equatorial; C8 on C7 axial, 0.0
2: C1-C2-C4-C5 -107°; C6-C7-C8-O9 -119°, 22.2
3: C1-C2-C4-C5 10°; C6-C7-C8-O9 122°, 24.2
4: C1-C2-C4-C5 31°; C6-C7-C8-O9 -117°, 26.5

**C=C(C)[C@@H]1CC[C@@H](C=O)CC1**

1: C1-C2-C4-C5 -118°; C6-C7-C8-O9 -1°; C2 on C4 equatorial; C8 on C7 equatorial, 0.0
2: C1-C2-C4-C5 -118°; C6-C7-C8-O9 -120°; C2 on C4 equatorial; C8 on C7 equatorial, 1.5
3: C1-C2-C4-C5 67°; C6-C7-C8-O9 -120°; C2 on C4 equatorial; C8 on C7 equatorial, 6.0
4: C1-C2-C4-C5 -10°; C6-C7-C8-O9 136°; C2 on C4 axial; C8 on C7 axial, 8.0

**C=C(C)[C@@H]1CC[C@@H](CC(C)=O)CC1**

1: C1-C2-C4-C5 -120°; C6-C7-C8-C9 -167°; C7-C8-C9-C10 -166°; C2 on C4 equatorial; C8 on C7 equatorial, 0.0
2: C1-C2-C4-C5 -121°; C6-C7-C8-C9 -57°; C7-C8-C9-C10 -65°; C2 on C4 equatorial; C8 on C7 equatorial, 3.3
3: C1-C2-C4-C5 113°; C6-C7-C8-C9 -59°; C7-C8-C9-C10 -58°; C2 on C4 equatorial; C8 on C7 equatorial, 3.4
4: C1-C2-C4-C5 -118°; C6-C7-C8-C9 63°; C7-C8-C9-C10 180°; C2 on C4 equatorial; C8 on C7 equatorial, 6.6

**C=C(C)[C@@H]1CC[C@H](CC)CC1**

1: C1-C2-C4-C5 -117°; C6-C7-C8-C9 174°; C2 on C4 equatorial; C8 on C7 axial, 0.0
2: C1-C2-C4-C5 16°; C6-C7-C8-C9 62°; C2 on C4 equatorial; C8 on C7 axial, 0.8
3: C1-C2-C4-C5 -118°; C6-C7-C8-C9 -65°; C2 on C4 equatorial; C8 on C7 axial, 16.0
4: C1-C2-C4-C5 -131°; C6-C7-C8-C9 59°, 17.1
5: C1-C2-C4-C5 -111°; C6-C7-C8-C9 177°, 19.2